Geometry (calculated, gas phase, Å, at the energy minimum)

41
C16H18ClN5O
C -0.927 0.219 -1.320
C -1.360 0.231 1.104
C 3.912 0.561 -5.369
C 0.044 1.848 2.240
N 0.506 2.900 2.108
C -2.349 -1.932 3.556
N 2.750 -0.040 -5.433
C 2.304 0.799 -3.200
N 0.741 -0.577 -4.462
C -2.111 -2.125 2.067
Cl -0.452 -2.780 1.768
C 1.371 0.846 -2.149
H 0.046 -0.858 0.116
C 3.568 1.434 -3.163
H -1.421 1.195 -1.351
H -2.763 -2.927 1.728
H -2.601 -1.235 0.187
H 1.019 1.273 -0.355
H 4.547 0.462 -6.241
C 4.374 1.312 -4.257
H -0.431 -1.345 4.325
C -1.447 -0.946 4.283
H -0.921 1.119 4.427
N -0.100 -0.513 -3.470
N -0.380 0.060 0.031
C 1.933 0.072 -4.349
C 0.173 0.180 -2.341
H -3.390 -1.609 3.653
H -3.337 -0.488 1.579
H -1.795 -0.882 5.315
H -2.275 -2.904 4.043
C -0.577 0.528 2.397
C -2.397 -0.901 1.205
H -1.664 -0.537 -1.601
O 1.675 1.530 -1.039
C -1.394 0.462 3.697
H -2.398 0.860 3.528
H -1.920 1.136 0.854
H 0.239 -0.195 2.469
H 5.351 1.773 -4.293
H 3.859 1.992 -2.285
SMILES: N#C[C@H]1CCC[C@H](Cl)C[C@@H]1NCc1nnc2ncccc2c1O

41
C16H18ClN5O
H -0.797 4.022 -1.380
N -0.305 -0.113 -0.090
H -2.749 1.451 0.312
C 1.776 -1.715 1.120
H -1.389 1.449 1.407
H -1.091 2.608 -3.156
H -0.955 0.330 -2.634
H -0.795 3.673 0.920
C 3.695 -3.813 3.485
C -2.003 2.179 -2.736
N 1.683 -3.001 -0.904
H -3.598 2.851 -1.422
C -1.719 1.791 0.426
C -2.725 3.260 -1.936
H 0.176 -1.310 -1.824
H -2.621 1.870 -3.580
N 2.377 -3.977 -0.394
H 4.076 -3.862 4.495
C 3.934 -4.890 2.592
C 0.638 -0.827 -0.961
H 2.767 -1.885 3.672
H 0.800 -0.139 1.330
C 1.382 -1.887 -0.196
H -2.119 5.001 -0.797
N -3.684 -0.602 -1.450
C 2.800 -3.873 0.897
Cl -3.045 3.873 1.468
C -2.772 0.063 -1.704
C 2.518 -2.755 1.707
H 1.348 -0.084 -1.336
C -1.692 3.313 0.420
C -1.801 3.971 -0.949
C -1.602 0.908 -1.971
H 4.500 -5.747 2.937
H 0.023 1.767 -0.867
N 3.514 -4.939 1.352
H -3.108 3.991 -2.648
C 2.984 -2.736 3.043
C -0.840 1.133 -0.642
O 1.492 -0.621 1.842
H -1.076 -0.730 0.153
SMILES: N#C[C@H]1CCC[C@@H](Cl)C[C@H]1NCc1nnc2ncccc2c1O

41
C16H18ClN5O
C -1.056 2.902 0.620
C -0.876 -1.155 -0.682
H -0.361 -0.420 -1.300
H -4.159 4.956 1.363
H 0.297 -2.474 -2.991
H -0.386 -2.460 0.939
N 1.998 -0.116 0.393
H 1.847 -1.449 -1.688
H 1.788 0.001 2.525
C 1.928 -2.175 -0.873
H -0.432 -4.014 -2.608
C -3.274 4.370 1.144
N 4.487 -2.665 -0.572
H -1.965 -2.127 -2.245
N -1.110 2.351 2.991
H -1.736 -3.093 -0.801
C 1.442 -1.477 0.412
H -1.251 3.506 -1.448
C -0.076 -1.478 0.577
H -0.331 -0.777 1.368
H 2.995 -0.198 0.224
C 0.090 2.100 0.490
H -3.304 4.865 -0.966
Cl -2.410 -0.347 -0.201
C 1.815 0.646 1.643
N -0.049 1.615 2.833
C -1.620 3.001 1.908
C -1.670 3.585 -0.456
H 2.680 1.303 1.749
C 0.565 1.485 1.634
O 0.660 1.956 -0.718
N -2.732 3.745 2.160
H 1.288 1.202 -0.625
C -2.786 4.322 -0.189
C -1.237 -2.399 -1.482
H 1.808 -4.084 -1.843
C -0.058 -3.092 -2.161
C 3.358 -2.462 -0.723
H 1.849 -2.028 1.269
H 0.840 -3.989 -0.390
C 1.142 -3.432 -1.279
SMILES: N#C[C@H]1CCC[C@@H](Cl)C[C@@H]1NCc1nnc2ncccc2c1O

50
C19H28N2S
H 3.681 -1.964 2.809
N -2.835 0.381 -0.574
H -1.062 0.514 -2.554
H -0.906 -1.138 -4.433
H 1.631 2.408 2.427
H 3.319 2.824 0.773
C -0.702 0.761 0.679
N 1.074 -2.162 -2.238
C 3.032 -1.186 3.207
H 3.410 0.966 3.129
H -3.583 -2.180 -0.388
C 3.190 0.150 2.437
C -2.131 1.020 0.271
H 0.042 2.412 -1.104
C 1.547 -1.577 3.069
C 0.865 -0.251 2.753
C 0.011 2.061 1.035
H 1.457 4.460 0.649
C -1.164 -1.470 -3.426
H -1.676 -3.487 -4.022
H -1.819 -3.472 -1.551
H -2.613 1.851 0.785
C 0.092 3.005 -0.185
C -2.650 -3.063 -2.132
C 1.831 0.402 1.773
H -4.135 -1.500 -1.913
C -2.146 -2.647 -3.510
C -3.257 -1.880 -1.384
H -0.162 0.274 -0.134
H -2.644 0.075 -3.194
H 1.148 -2.065 3.957
H 2.507 1.797 -0.409
C 1.470 3.657 -0.091
H -0.555 2.536 1.839
H -0.729 3.719 -0.218
H -1.375 -1.157 -0.716
C -1.780 -0.303 -2.643
H 1.791 -0.170 0.838
H 1.805 4.080 -1.037
C 1.488 1.851 1.494
S -0.814 -0.405 2.084
H 3.299 -1.054 4.255
H -3.383 -3.862 -2.238
C 2.342 2.509 0.406
H 3.998 0.119 1.707
H 1.402 -2.250 2.223
C 0.093 -1.874 -2.780
C -2.237 -0.756 -1.260
H -2.988 -2.319 -4.123
H 0.817 0.364 3.657
SMILES: N#C[C@H]1CCC[C@H](/N=C\[C@@H]2S[C@H]3CCC[C@@H]3[C@H]3CCC[C@H]32)C1

40
C15H18N4O3
H 0.936 -1.262 -0.981
O -3.540 -0.835 -1.605
C 1.513 0.470 2.371
C -1.069 0.870 -0.191
C 1.321 -0.444 -1.597
H 2.390 0.826 -0.226
H 1.500 1.699 -1.433
O 2.261 1.431 2.303
H 2.599 0.912 4.785
N 1.776 -2.253 5.640
C 1.140 -1.810 3.477
H 2.333 -0.742 -1.872
H 0.485 2.103 0.649
C 1.598 -0.493 3.517
H 0.932 -1.133 -3.575
N -1.808 -1.799 -5.027
C 1.444 0.836 -0.766
H 0.702 -2.237 2.584
H -1.953 1.157 -3.546
N 0.567 0.205 1.440
H -1.752 1.221 0.583
C -3.276 0.162 -2.225
C 2.196 -0.085 4.692
N 1.227 -2.659 4.499
H -1.183 -1.339 -2.007
H -5.054 0.725 -2.290
C -1.881 0.604 -2.610
H -0.100 -0.526 1.616
O -4.203 1.058 -2.604
C -1.365 1.562 -1.527
H 0.702 0.585 -3.410
H -1.254 -0.203 -0.282
H 2.691 -0.761 6.683
C -0.992 -0.636 -2.819
C 0.361 1.079 0.291
C -1.451 -1.304 -4.045
C 0.525 -0.371 -2.912
H -0.469 2.046 -1.910
C 2.250 -1.011 5.729
H -2.102 2.354 -1.398
SMILES: N#C[C@H]1CCC[C@H](NC(=O)c2ccnnc2)CC[C@@H]1C(=O)O

40
C15H18N4O3
C 0.175 2.278 2.016
N -0.636 -1.289 -5.717
C -1.392 -0.999 -3.449
C -2.666 -1.337 -3.853
H 0.561 0.338 -2.474
H 1.591 3.374 0.831
H -0.567 1.342 3.795
H 0.633 -0.801 -4.213
N 2.497 1.542 4.427
H 1.970 1.623 -0.923
C 1.493 1.378 3.876
H 0.486 -1.699 0.076
N -0.032 0.026 -1.726
O -0.073 -2.475 3.448
C 1.035 1.710 -0.361
C -0.406 -1.005 -4.437
H -0.782 2.171 1.500
H 2.226 1.888 1.448
H -0.280 -2.974 4.248
C 0.324 0.364 -0.353
C 0.259 1.187 3.101
H -0.738 -0.365 2.013
H 1.689 -1.718 2.084
C 1.089 -0.808 0.262
O -1.933 -1.050 -1.144
C -0.078 -1.176 3.800
H 2.223 -0.071 1.964
H 2.029 -0.937 -0.279
C 1.379 -0.727 1.761
C -1.147 -0.685 -2.004
N -1.873 -1.584 -6.108
H -3.824 -1.874 -5.596
H 0.128 3.228 2.547
O -0.306 -0.808 4.922
H 0.396 2.400 -0.918
C 0.174 -0.270 2.610
C -2.851 -1.615 -5.203
H -0.631 0.467 0.162
C 1.334 2.330 1.007
H -3.475 -1.381 -3.138
SMILES: N#C[C@H]1CCC[C@@H](NC(=O)c2ccnnc2)CC[C@H]1C(=O)O